Calculated conformers (isolated molecules, atoms numbered as in the SMILES, hydrogens last, ±0.4 kJ/mol)

**C=Cc1cocc1OC(C)=O**

| conformer | shape | energy above the lowest (kJ/mol) |
| --- | --- | --- |
| 1 | C1-C2-C3-C4 180°; C6-C7-O8-C9 0°; C7-O8-C9-C10 180° | 0.0 |
| 2 | C1-C2-C3-C4 -20°; C6-C7-O8-C9 -1°; C7-O8-C9-C10 -180° | 4.2 |
| 3 | C1-C2-C3-C4 1°; C6-C7-O8-C9 0°; C7-O8-C9-C10 -180° | 4.4 |
| 4 | C1-C2-C3-C4 -169°; C6-C7-O8-C9 -103°; C7-O8-C9-C10 -178° | 8.3 |
| 5 | C1-C2-C3-C4 -37°; C6-C7-O8-C9 -119°; C7-O8-C9-C10 -179° | 10.8 |

**CC(=O)Nc1occc1P(C)C**

| conformer | shape | energy above the lowest (kJ/mol) |
| --- | --- | --- |
| 1 | C1-C2-N4-C5 -179°; C2-N4-C5-O6 -120°; C8-C9-P10-C11 -32° | 0.0 |
| 2 | C1-C2-N4-C5 9°; C2-N4-C5-O6 -49°; C8-C9-P10-C11 -44° | 1.9 |
| 3 | C1-C2-N4-C5 0°; C2-N4-C5-O6 0°; C8-C9-P10-C11 -50° | 2.8 |
| 4 | C1-C2-N4-C5 -177°; C2-N4-C5-O6 -4°; C8-C9-P10-C11 51° | 7.8 |
| 5 | C1-C2-N4-C5 -172°; C2-N4-C5-O6 109°; C8-C9-P10-C11 167° | 8.0 |

**NCc1ccc(C(F)(F)F)o1**

| conformer | shape | energy above the lowest (kJ/mol) |
| --- | --- | --- |
| 1 | H12-N1-C2-C3 60°; N1-C2-C3-C4 114°; C5-C6-C7-F8 119° | 0.0 |
| 2 | H12-N1-C2-C3 -171°; N1-C2-C3-C4 14°; C5-C6-C7-F8 -120° | 2.5 |
| 3 | H12-N1-C2-C3 -61°; N1-C2-C3-C4 -113°; C5-C6-C7-F8 -119° | 4.7 |